## Vibrations, calculated (gas phase, harmonic)

### C=C[C@@H](C[C@H](C=C)SC)Oc1ccccc1, C14H18OS

Vibrational wavenumbers, cm⁻¹: 26, 32, 46, 67, 82, 88, 103, 110, 157, 167, 204, 224, 240, 290, 308, 316, 333, 352, 419, 446, 484, 515, 551, 604, 624, 653, 701, 708, 744, 764, 802, 832, 847, 857, 897, 899, 934, 949, 970, 977, 979, 982, 996, 1014, 1019, 1022, 1044, 1055, 1086, 1104, 1117, 1142, 1170, 1176, 1195, 1223, 1259, 1273, 1301, 1312, 1320, 1330, 1340, 1355, 1358, 1362, 1391, 1459, 1463, 1473, 1491, 1493, 1495, 1532, 1636, 1651, 1682, 1692, 3037, 3041, 3044, 3056, 3098, 3130, 3138, 3138, 3146, 3148, 3157, 3183, 3190, 3203, 3211, 3231, 3234, 3235
Zero-point energy: 747.3 kJ/mol
Entropy at 298.15 K (vibrations below 60 cm^-1 counted as 60): 559.5 J/(mol K)
Rotational constants (GHz): 1.115, 0.202, 0.189

### NS(=O)(=O)[C@@H]1C[C@@](Cl)(C(F)F)[C@@H](C(=O)O)CS1, C7H10ClF2NO4S2

Vibrational wavenumbers, cm⁻¹: 32, 42, 54, 81, 100, 115, 136, 148, 180, 199, 215, 238, 254, 261, 285, 314, 331, 348, 389, 410, 427, 439, 470, 523, 538, 550, 611, 617, 628, 684, 711, 734, 776, 818, 827, 874, 907, 932, 958, 1007, 1052, 1072, 1089, 1104, 1125, 1151, 1161, 1171, 1187, 1205, 1238, 1266, 1277, 1326, 1332, 1362, 1370, 1384, 1418, 1424, 1434, 1481, 1493, 1591, 1812, 3071, 3074, 3090, 3091, 3134, 3147, 3179, 3544, 3661, 3756
Zero-point energy: 499.1 kJ/mol
Entropy at 298.15 K (vibrations below 60 cm^-1 counted as 60): 557.7 J/(mol K)
Rotational constants (GHz): 0.588, 0.250, 0.224

### NS(=O)(=O)[C@@H]1C[C@](Cl)(C(F)F)[C@@H](C(=O)O)CS1, C7H10ClF2NO4S2

Vibrational wavenumbers, cm⁻¹: 36, 48, 52, 85, 104, 107, 130, 165, 173, 197, 212, 225, 238, 249, 302, 319, 351, 355, 392, 418, 444, 456, 476, 507, 532, 557, 573, 618, 626, 648, 711, 748, 759, 795, 812, 850, 917, 922, 983, 1021, 1044, 1084, 1095, 1115, 1123, 1149, 1164, 1171, 1185, 1216, 1233, 1252, 1264, 1317, 1332, 1346, 1380, 1382, 1399, 1419, 1428, 1469, 1485, 1591, 1819, 3058, 3066, 3069, 3082, 3130, 3137, 3169, 3545, 3662, 3757
Zero-point energy: 497.9 kJ/mol
Entropy at 298.15 K (vibrations below 60 cm^-1 counted as 60): 558.1 J/(mol K)
Rotational constants (GHz): 0.581, 0.252, 0.217

### NS(=O)(=O)[C@@H]1C[C@](Cl)(C(F)F)[C@H](C(=O)O)CS1, C7H10ClF2NO4S2

Vibrational wavenumbers, cm⁻¹: 43, 49, 63, 73, 99, 107, 131, 156, 190, 213, 218, 256, 269, 278, 281, 334, 349, 360, 373, 423, 456, 474, 496, 524, 540, 565, 594, 600, 623, 674, 697, 710, 726, 794, 811, 858, 904, 914, 979, 1027, 1035, 1053, 1077, 1110, 1142, 1154, 1165, 1176, 1200, 1217, 1249, 1255, 1258, 1305, 1314, 1352, 1388, 1408, 1415, 1415, 1430, 1473, 1483, 1590, 1806, 3060, 3070, 3074, 3092, 3124, 3143, 3150, 3545, 3669, 3768
Zero-point energy: 498.8 kJ/mol
Entropy at 298.15 K (vibrations below 60 cm^-1 counted as 60): 555.1 J/(mol K)
Rotational constants (GHz): 0.508, 0.280, 0.236

### NC[C@H]1C=C[C@@H](Cc2ccccc2)C=C1, C14H17N

Vibrational wavenumbers, cm⁻¹: 48, 72, 74, 91, 121, 156, 223, 238, 243, 320, 330, 367, 413, 441, 460, 498, 517, 586, 592, 629, 688, 712, 738, 741, 778, 784, 859, 864, 864, 900, 906, 911, 938, 944, 986, 998, 999, 1005, 1018, 1022, 1024, 1049, 1063, 1079, 1110, 1130, 1172, 1179, 1197, 1199, 1208, 1215, 1233, 1248, 1267, 1332, 1357, 1363, 1370, 1382, 1385, 1409, 1428, 1449, 1487, 1490, 1496, 1534, 1632, 1653, 1668, 1685, 1732, 2978, 2983, 3034, 3035, 3078, 3081, 3134, 3135, 3155, 3158, 3171, 3172, 3187, 3194, 3208, 3491, 3566
Zero-point energy: 730.1 kJ/mol
Entropy at 298.15 K (vibrations below 60 cm^-1 counted as 60): 476.9 J/(mol K)
Rotational constants (GHz): 0.895, 0.553, 0.456

### NC[C@H]1C=C[C@H](Cc2ccccc2)C=C1, C14H17N

Vibrational wavenumbers, cm⁻¹: 24, 38, 52, 77, 127, 136, 180, 244, 269, 306, 338, 357, 412, 438, 463, 489, 523, 581, 594, 629, 678, 712, 735, 752, 763, 822, 840, 860, 866, 874, 900, 929, 938, 965, 988, 998, 1005, 1006, 1019, 1024, 1029, 1050, 1064, 1098, 1107, 1124, 1170, 1182, 1187, 1196, 1199, 1221, 1234, 1265, 1289, 1325, 1342, 1362, 1365, 1381, 1384, 1409, 1428, 1450, 1486, 1492, 1496, 1533, 1632, 1654, 1673, 1683, 1730, 2988, 2991, 3033, 3040, 3085, 3087, 3138, 3141, 3159, 3164, 3170, 3172, 3186, 3195, 3207, 3490, 3571
Zero-point energy: 729.8 kJ/mol
Entropy at 298.15 K (vibrations below 60 cm^-1 counted as 60): 486.1 J/(mol K)
Rotational constants (GHz): 1.561, 0.273, 0.265